## Conformers (calculated, isolated molecules, atoms numbered as in the SMILES, hydrogens last, ±0.004 eV)

### FC(F)c1cc(/N=N/Cc2nnn[nH]2)c[nH]1

| conformer | shape | relative energy (eV) |
| --- | --- | --- |
| 1 | F1-C2-C4-C5 123°; C5-C6-N7-N8 3°; N7-N8-C9-C10 -136°; N8-C9-C10-N11 165° | 0.000 |
| 2 | F1-C2-C4-C5 123°; C5-C6-N7-N8 0°; N7-N8-C9-C10 33°; N8-C9-C10-N11 139° | 0.001 |
| 3 | F1-C2-C4-C5 -117°; C5-C6-N7-N8 -1°; N7-N8-C9-C10 116°; N8-C9-C10-N11 144° | 0.030 |
| 4 | F1-C2-C4-C5 -122°; C5-C6-N7-N8 179°; N7-N8-C9-C10 28°; N8-C9-C10-N11 145° | 0.056 |

### O[C@@H]1CCC[C@@H](O)O1

| conformer | shape | relative energy (eV) |
| --- | --- | --- |
| 1 | H9-O1-C2-C3 61°; C5-C6-O7-H18 -179°; O1 on C2 equatorial; O7 on C6 axial | 0.000 |
| 2 | H9-O1-C2-C3 178°; C5-C6-O7-H18 178° | 0.098 |
| 3 | H9-O1-C2-C3 174°; C5-C6-O7-H18 35°; O1 on C2 equatorial; O7 on C6 axial | 0.104 |
| 4 | H9-O1-C2-C3 -176°; C5-C6-O7-H18 -178° | 0.145 |
| 5 | H9-O1-C2-C3 -177°; C5-C6-O7-H18 168° | 0.191 |

18
O[C@@H]1CCC[C@@H](O)O1 conformer 1, 0.000 eV
O 2.3935 0.4645 1.1342
C 1.0653 0.1984 0.8279
C 0.8685 -1.1101 0.0909
C -0.6013 -1.2916 -0.2714
C -1.0764 -0.0861 -1.0707
C -0.7653 1.1995 -0.3308
O -1.6054 1.2527 0.7981
O 0.5930 1.2888 0.0384
H 2.8752 0.5247 0.3050
H 0.5338 0.1848 1.7807
H 1.4800 -1.0848 -0.8163
H 1.2313 -1.9224 0.7200
H -0.7466 -2.2084 -0.8416
H -1.1941 -1.3790 0.6405
H -0.5605 -0.0484 -2.0317
H -2.1475 -0.1285 -1.2624
H -0.9253 2.0706 -0.9676
H -1.4181 2.0755 1.2568

18
O[C@@H]1CCC[C@@H](O)O1 conformer 2, 0.098 eV
O 1.7122 -0.8510 -1.0170
C 0.4379 -0.3313 -1.3180
C 0.3873 1.0809 -0.7858
C 0.5492 1.1022 0.7398
C 0.0527 -0.2027 1.3749
C -1.0235 -0.8418 0.5301
O -2.1104 0.0530 0.4817
O -0.5780 -1.1569 -0.7770
H 1.7298 -1.7600 -1.3247
H 0.2679 -0.3632 -2.3949
H 1.1685 1.6606 -1.2741
H -0.5757 1.5014 -1.0678
H -0.0064 1.9473 1.1408
H 1.5952 1.2462 1.0020
H -0.3504 -0.0292 2.3711
H 0.8698 -0.9162 1.4576
H -1.3467 -1.7979 0.9438
H -2.7794 -0.3415 -0.0827

18
O[C@@H]1CCC[C@@H](O)O1 conformer 3, 0.104 eV
O -1.3675 1.2628 1.9280
C -0.7585 0.3600 1.0654
C 0.7240 0.6427 1.0302
C 1.3862 -0.2501 -0.0132
C 0.6861 -0.0728 -1.3570
C -0.8134 -0.2924 -1.2234
O -1.1410 -1.6470 -1.0297
O -1.3495 0.5351 -0.2123
H -2.3162 1.1284 1.8623
H -0.9467 -0.6721 1.3915
H 0.8521 1.6944 0.7697
H 1.1431 0.4826 2.0229
H 1.3378 -1.2948 0.3129
H 2.4455 -0.0161 -0.1062
H 1.0782 -0.7540 -2.1117
H 0.8417 0.9473 -1.7101
H -1.3399 0.0094 -2.1242
H -0.4620 -2.0634 -0.4952

18
O[C@@H]1CCC[C@@H](O)O1 conformer 4, 0.145 eV
O -1.2534 -1.5470 -1.3786
C -0.7450 -1.2053 -0.1125
C -1.4005 0.1031 0.3061
C -0.4562 0.8727 1.2201
C 0.8277 1.2196 0.4597
C 1.1222 0.1533 -0.5833
O 2.4972 0.0747 -0.7631
O 0.6637 -1.1147 -0.1284
H -0.8900 -2.4036 -1.6150
H -0.9505 -1.9997 0.6067
H -2.3511 -0.1130 0.7896
H -1.6181 0.6814 -0.5936
H -0.9353 1.7749 1.5955
H -0.2158 0.2537 2.0850
H 1.6827 1.2755 1.1315
H 0.7340 2.1828 -0.0425
H 0.6192 0.3700 -1.5317
H 2.6693 -0.5784 -1.4454

### CS(=O)(=O)c1cc(C=O)oc1C1CC1

| conformer | shape | relative energy (eV) |
| --- | --- | --- |
| 1 | C1-S2-C5-C6 92°; C6-C7-C8-O9 -179°; O10-C11-C12-C13 30° | 0.000 |
| 2 | C1-S2-C5-C6 89°; C6-C7-C8-O9 -1°; O10-C11-C12-C13 -39° | 0.018 |

### O=C(O)/C=C/OC(F)(F)F

| conformer | shape | relative energy (eV) |
| --- | --- | --- |
| 1 | O1-C2-O3-H11 0°; O1-C2-C4-C5 0°; C4-C5-O6-C7 179°; C5-O6-C7-F8 61° | 0.000 |
| 2 | O1-C2-O3-H11 0°; O1-C2-C4-C5 -180°; C4-C5-O6-C7 -180°; C5-O6-C7-F8 180° | 0.013 |
| 3 | O1-C2-O3-H11 0°; O1-C2-C4-C5 0°; C4-C5-O6-C7 0°; C5-O6-C7-F8 61° | 0.042 |
| 4 | O1-C2-O3-H11 0°; O1-C2-C4-C5 -179°; C4-C5-O6-C7 1°; C5-O6-C7-F8 180° | 0.061 |
| 5 | O1-C2-O3-H11 180°; O1-C2-C4-C5 0°; C4-C5-O6-C7 180°; C5-O6-C7-F8 -180° | 0.242 |

13
O=C(O)/C=C/OC(F)(F)F conformer 1, 0.000 eV
O 2.5366 0.2146 -0.4801
C 1.8462 1.0901 -0.0222
O 2.3256 2.3067 0.3012
C 0.4057 0.9926 0.2587
C -0.2016 -0.1595 -0.0061
O -1.5403 -0.3016 0.2411
C -2.0703 -1.5088 -0.0793
F -1.5010 -2.4962 0.6057
F -1.9210 -1.7854 -1.3714
F -3.3515 -1.4695 0.2076
H 3.2681 2.2875 0.0927
H -0.1187 1.8409 0.6681
H 0.3221 -1.0115 -0.4160

13
O=C(O)/C=C/OC(F)(F)F conformer 2, 0.013 eV
O 0.9594 -1.8463 -2.6927
C 0.8409 -1.4073 -1.5778
O 1.5203 -1.9072 -0.5214
C -0.0415 -0.2891 -1.2251
C -0.1331 0.1572 0.0245
O -0.9704 1.2058 0.3062
C -1.0008 1.6006 1.6029
F -1.8388 2.6080 1.6936
F 0.1977 1.9912 2.0290
F -1.4071 0.6223 2.4082
H 2.0618 -2.6254 -0.8698
H -0.6095 0.1510 -2.0289
H 0.4212 -0.2606 0.8514

13
O=C(O)/C=C/OC(F)(F)F conformer 3, 0.042 eV
O 1.3378 1.7682 -1.7263
C 1.5119 0.7564 -1.0954
O 2.6851 0.0939 -1.0836
C 0.5150 0.0771 -0.2499
C -0.6898 0.6392 -0.1691
O -1.7770 0.2114 0.5404
C -1.6944 -0.9258 1.2780
F -0.7652 -0.8429 2.2243
F -1.4184 -1.9889 0.5301
F -2.8661 -1.1025 1.8493
H 3.2814 0.5926 -1.6562
H 0.8028 -0.8283 0.2564
H -0.9231 1.5497 -0.6978

13
O=C(O)/C=C/OC(F)(F)F conformer 4, 0.061 eV
O -1.6119 1.8821 -1.7139
C -0.9589 1.6564 -0.7277
O -0.7093 2.5970 0.2101
C -0.3615 0.3482 -0.4265
C 0.3391 0.1642 0.6924
O 0.9526 -0.9825 1.1200
C 0.8927 -2.1052 0.3582
F 1.5603 -3.0417 0.9969
F 1.4427 -1.9281 -0.8379
F -0.3560 -2.5201 0.1746
H -1.1491 3.3987 -0.0975
H -0.5386 -0.4186 -1.1612
H 0.4978 0.9495 1.4125

### O=C(O)/C=C\OC(F)(F)F

| conformer | shape | relative energy (eV) |
| --- | --- | --- |
| 1 | O1-C2-O3-H11 0°; O1-C2-C4-C5 0°; C4-C5-O6-C7 -179°; C5-O6-C7-F8 179° | 0.000 |
| 2 | O1-C2-O3-H11 0°; O1-C2-C4-C5 179°; C4-C5-O6-C7 -178°; C5-O6-C7-F8 179° | 0.007 |
| 3 | O1-C2-O3-H11 180°; O1-C2-C4-C5 -180°; C4-C5-O6-C7 -180°; C5-O6-C7-F8 60° | 0.100 |
| 4 | O1-C2-O3-H11 -179°; O1-C2-C4-C5 8°; C4-C5-O6-C7 177°; C5-O6-C7-F8 60° | 0.262 |

13
O=C(O)/C=C\OC(F)(F)F conformer 1, 0.000 eV
O 1.1596 0.9460 -1.6652
C 1.2743 -0.2355 -1.4731
O 2.0822 -1.0247 -2.2168
C 0.5941 -1.0324 -0.4399
C -0.2652 -0.5442 0.4538
O -0.6080 0.7765 0.4957
C -1.4769 1.1157 1.4792
F -1.6965 2.4060 1.3945
F -2.6352 0.4680 1.3619
F -0.9916 0.8345 2.6873
H 2.4946 -0.4434 -2.8678
H 0.8040 -2.0887 -0.4015
H -0.7353 -1.1778 1.1918

13
O=C(O)/C=C\OC(F)(F)F conformer 2, 0.007 eV
O 0.6774 -0.7750 -3.1549
C 0.4485 -0.2983 -2.0712
O 0.4767 1.0249 -1.8355
C 0.1152 -1.1205 -0.8969
C -0.1471 -0.7241 0.3480
O -0.1467 0.5891 0.7305
C -0.3962 0.8102 2.0440
F -0.3413 2.1060 2.2490
F 0.4973 0.2076 2.8265
F -1.5982 0.3638 2.4038
H 0.7043 1.4346 -2.6797
H 0.0870 -2.1807 -1.0897
H -0.3769 -1.4377 1.1261

13
O=C(O)/C=C\OC(F)(F)F conformer 3, 0.100 eV
O 3.2661 -0.8584 -0.5555
C 2.0882 -0.7882 -0.3372
O 1.3634 -1.8981 -0.1139
C 1.3967 0.5272 -0.3083
C 0.1118 0.7868 -0.0827
O -0.7918 -0.2286 0.1712
C -2.0796 0.1544 0.3857
F -2.5753 0.8016 -0.6618
F -2.1784 0.9580 1.4375
F -2.7838 -0.9321 0.5999
H 0.4398 -1.6769 0.0469
H 2.0418 1.3698 -0.4989
H -0.2990 1.7845 -0.0829

13
O=C(O)/C=C\OC(F)(F)F conformer 4, 0.262 eV
O -0.1677 -0.0905 -2.3183
C -0.0082 -1.1022 -1.7005
O -0.0493 -2.3016 -2.3343
C 0.2430 -1.1813 -0.2431
C 0.1764 -0.1467 0.5956
O -0.1345 1.1129 0.1811
C -0.2246 2.0410 1.1669
F 0.9234 2.1720 1.8290
F -0.5343 3.1869 0.6113
F -1.1589 1.7220 2.0610
H 0.0730 -3.0172 -1.7059
H 0.4966 -2.1316 0.2040
H 0.3653 -0.2638 1.6532

### CC(=O)O[C@@H](O)CC(=O)CCN

| conformer | shape | relative energy (eV) |
| --- | --- | --- |
| 1 | C1-C2-O4-C5 176°; C2-O4-C5-O6 68°; O4-C5-O6-H17 -71°; O4-C5-C7-C8 67°; C5-C7-C8-O9 22°; hydrogen bond O6-H···O3 2.16 Å | 0.000 |
| 2 | C1-C2-O4-C5 174°; C2-O4-C5-O6 68°; O4-C5-O6-H17 -71°; O4-C5-C7-C8 66°; C5-C7-C8-O9 23°; hydrogen bond O6-H···O3 2.15 Å | 0.001 |
| 3 | C1-C2-O4-C5 176°; C2-O4-C5-O6 68°; O4-C5-O6-H17 -71°; O4-C5-C7-C8 68°; C5-C7-C8-O9 21°; hydrogen bond O6-H···O3 2.16 Å | 0.075 |
| 4 | C1-C2-O4-C5 176°; C2-O4-C5-O6 69°; O4-C5-O6-H17 -71°; O4-C5-C7-C8 67°; C5-C7-C8-O9 20°; hydrogen bond O6-H···O3 2.17 Å | 0.077 |
| 5 | C1-C2-O4-C5 179°; C2-O4-C5-O6 65°; O4-C5-O6-H17 -70°; O4-C5-C7-C8 -51°; C5-C7-C8-O9 117°; hydrogen bond O6-H···O3 2.13 Å | 0.100 |